## Deprotonation enthalpies, calculated (gas phase, 298.15 K, ±2 kJ/mol)

### C=C(C)C=NCOC(C)=O

{"ion_formed": "C=C(C)C=NCOC([CH2-])=O", "atom": "C", "deprotonation_enthalpy_kj_per_mol": 1525}

### C=C(C)CN=CS(C)=O

{"ion_formed": "C=C(C)CN=CS([CH2-])=O", "atom": "C", "deprotonation_enthalpy_kj_per_mol": 1526}

### C=CC=NCC#N

{"ion_formed": "C=CC=N[CH-]C#N", "atom": "C", "deprotonation_enthalpy_kj_per_mol": 1447}

### C=CC=NCC(C)=O

{"ion_formed": "C=CC=N[CH-]C(C)=O", "atom": "C", "deprotonation_enthalpy_kj_per_mol": 1443}
{"ion_formed": "C=CC=NCC([CH2-])=O", "atom": "C", "deprotonation_enthalpy_kj_per_mol": 1517}

### C=CCC=NCC(=O)OC

{"ion_formed": "C=CCC=N[CH-]C(=O)OC", "atom": "C", "deprotonation_enthalpy_kj_per_mol": 1496}

### C=CCC=NCCC(=O)O

{"ion_formed": "C=CCC=NCCC(=O)[O-]", "atom": "O", "deprotonation_enthalpy_kj_per_mol": 1432}
{"ion_formed": "C=CCC=NC[CH-]C(=O)O", "atom": "C", "deprotonation_enthalpy_kj_per_mol": 1523}

### C=CCC=NCN

{"ion_formed": "C=CCC=NC[NH-]", "atom": "N", "deprotonation_enthalpy_kj_per_mol": 1637}